# Geometry, calculated (gas phase, Å, at the energy minimum)

## N[C@@H](C=O)O[C@@H](O[C@@H]1CN1)[C@@]12CCN[C@H]1[C@H](OC(F)(F)F)CN2, C12H19F3N4O4

42
C12H19F3N4O4
H 2.404 0.916 1.086
C -2.364 3.626 0.355
H 0.430 1.375 -3.607
C 1.303 -3.414 -0.565
N -1.408 -2.697 0.642
F -2.692 4.903 0.456
H -1.306 1.459 0.996
H 0.395 -3.161 1.808
O 1.899 -1.193 0.296
F -3.185 2.922 1.147
H 0.166 -0.303 -3.137
C 1.118 0.841 -0.496
N -0.750 1.101 -1.828
H 2.966 -2.839 0.567
H -1.394 1.720 -2.301
H -1.728 -1.945 2.643
H -1.954 -0.765 -0.226
C 1.675 0.742 -1.916
H 2.290 -0.139 -2.082
C -0.556 2.138 0.609
C -2.169 -1.922 1.657
O -0.246 -0.614 0.955
H 0.273 -1.108 -0.958
C 0.700 -0.587 -0.104
C -1.430 -1.234 0.598
C 1.904 -2.579 0.568
H -2.035 -3.073 -0.059
O -1.081 3.489 0.678
H 1.061 -4.449 -0.258
O 1.144 -3.043 -1.700
F -2.632 3.230 -0.903
H 1.901 -3.663 2.293
N 1.810 1.547 0.567
H 2.258 1.633 -2.135
N 1.376 -2.919 1.861
H 1.001 3.128 1.736
C 0.747 2.110 1.444
C 0.360 0.698 -2.755
H -3.248 -1.940 1.613
H 0.596 1.511 2.341
H 0.435 2.714 -1.121
C -0.036 1.784 -0.767

Rotational constants (GHz): 0.467, 0.175, 0.159

## N[C@@H](C=O)c1ccccc1C=O, C9H9NO2

21
C9H9NO2
H 1.849 1.871 2.087
C -0.764 -2.168 0.982
H -1.926 -3.335 -0.403
H 0.264 2.240 2.295
H -1.428 0.427 -2.936
C -1.383 -1.418 -1.201
O -0.181 1.809 -2.183
C -1.408 -2.403 -0.226
H -0.777 -2.922 1.757
H 0.375 -0.766 2.156
C 0.698 1.318 0.527
O 3.086 1.487 0.377
H -1.889 -1.575 -2.146
C 2.046 1.231 -0.176
C -0.106 -0.963 1.210
N 0.901 1.543 1.943
C -0.064 0.031 0.237
H 2.014 0.915 -1.228
C -0.770 0.751 -2.109
H 0.176 2.138 0.027
C -0.711 -0.210 -0.991

Rotational constants (GHz): 1.343, 0.808, 0.577

## N[C@@H](C=O)c1nnno1, C3H4N4O2

13
C3H4N4O2
H 0.206 1.942 -0.636
O 0.631 -1.734 0.651
H -1.016 0.182 1.339
N 2.520 -1.282 -0.278
N 1.933 -2.214 0.303
H 0.104 2.165 0.970
C -0.594 0.356 0.346
H -2.547 0.574 -0.657
C 0.626 -0.495 0.196
N 1.736 -0.150 -0.375
N -0.378 1.775 0.173
O -1.557 -1.035 -1.379
C -1.665 -0.085 -0.653

Rotational constants (GHz): 3.059, 1.374, 1.106